Heats of reaction, computed (gas phase, 298.15 K, from a machine-learned potential, ±0.03 eV)

reaction: type, heat of reaction (eV), ΔG (eV)
C#CCC=NC(C)=O + ClCl = C#CC(Cl)C=NC(C)=O + Cl: chlorination of a saturated carbon, -1.059, -1.040
C#CCC=NC(C)=O + ClCl = C#CCC=NC(=O)CCl + Cl: chlorination of a saturated carbon, -1.038, -1.013
C#CCCC(=O)N=Cc1ccc(C)cc1 + ClCl = C#CCCC(=O)N=Cc1ccc(C)c(Cl)c1 + Cl: chlorination of the aromatic ring, -1.285, -1.228
C#CCCC(=O)N=Cc1ccc(C)cc1 + ClCl = C#CCCC(=O)N=Cc1ccc(C)cc1Cl + Cl: chlorination of the aromatic ring, -1.210, -1.181
C#CCCC(=O)N=Cc1ccncc1 + ClCl = C#CCCC(=O)N=Cc1ccncc1Cl + Cl: chlorination of the aromatic ring, -1.188, -1.180
C#CCCC(=O)N=Cc1ccncc1 + C = C#CCCC(=O)N=C + Cc1ccncc1: exchange of groups with methane, 0.413, 0.273
C=C(C)CC(=O)N=CC=O + C = C=C(C)CC(=O)N=CC + C=O: exchange of groups with methane, 0.259, 0.199
C=C(C)CC(=O)N=CC=O + Br = CC(C)(Br)CC(=O)N=CC=O: addition of hydrogen bromide to the C=C bond, -0.798, -0.286
C=C(C)CC(=O)N=Cc1ccc(C)cc1 + Br = Cc1ccc(C=NC(=O)CC(C)CBr)cc1: addition of hydrogen bromide to the C=C bond, -0.737, -0.234
C=C(C)CC(=O)N=Cc1ccc(C)cc1 + C=CC=C = Cc1ccc(C=NC(=O)CC2(C)CC=CCC2)cc1: Diels-Alder reaction with 1,3-butadiene, -1.677, -0.983
C=CC=NC(=O)CBr + ClCl = C=CC=NC(=O)C(Cl)Br + Cl: chlorination of a saturated carbon, -1.014, -0.975
C=CC=NC(=O)CBr + C = C=CC=NC(C)=O + CBr: exchange of groups with methane, 0.018, -0.048
C=CC=NC(=O)CC(C)C + Cl = CC(Cl)C=NC(=O)CC(C)C: addition of hydrogen chloride to the C=C bond, -0.544, -0.086
C=CC=NC(=O)CC(C)C + BrBr = CC(C)CC(=O)N=CC(Br)CBr: addition of bromine to the C=C bond, -1.055, -0.552
C=CCC(=O)N=C + C=CC=C = C=NC(=O)CC1CC=CCC1: Diels-Alder reaction with 1,3-butadiene, -1.763, -1.110
C=CCC(=O)N=C + BrBr = C=NC(=O)CC(Br)CBr: addition of bromine to the C=C bond, -1.297, -0.788
C=CCC(=O)N=CB(O)O + O = CC(O)CC(=O)N=CB(O)O: addition of water to the C=C bond, -0.607, -0.083
C=CCC(=O)N=CB(O)O + Br = O=C(CCCBr)N=CB(O)O: addition of hydrogen bromide to the C=C bond, -0.757, -0.251
C=CCC(=O)N=CBr + [H][H] = C=CCC(=O)NCBr: hydrogenation of the C=N bond, -1.416, -1.019
C=CCC(=O)N=CBr + O = CC(O)CC(=O)N=CBr: addition of water to the C=C bond, -0.665, -0.144
C=CCC(=O)N=Cc1ccncc1 + BrBr = O=C(CC(Br)CBr)N=Cc1ccncc1: addition of bromine to the C=C bond, -1.303, -0.760
C=CCC(=O)N=Cc1ccncc1 + C = C=C + CCC(=O)N=Cc1ccncc1: exchange of groups with methane, 0.173, 0.129
C=CCC=NC(C)=O + [H][H] = C=CCCNC(C)=O: hydrogenation of the C=N bond, -1.454, -1.074
C=CCC=NC(C)=O + BrBr = CC(=O)N=CCC(Br)CBr: addition of bromine to the C=C bond, -1.293, -0.773